Calculated electron affinities of radicals (gas phase, 298.15 K, machine-learned potential, ±2 kJ/mol)

radical: anion; electron affinity (kJ/mol)
[CH2]S(=O)(=O)C1=CC1c1ccccc1: [CH2-]S(=O)(=O)C1=CC1c1ccccc1; 259.7
[CH2]S(=O)(=O)C1C=C1: [CH2-]S(=O)(=O)C1C=C1; 204.7
CS(=O)(=O)[C]1C=C1: CS(=O)(=O)[C-]1C=C1; 142.0
[CH2]S(=O)(=O)C1C=C1c1cccs1: [CH2-]S(=O)(=O)C1C=C1c1cccs1; 215.4
CS(=O)(=O)[C]1C=C1c1cccs1: CS(=O)(=O)[C-]1C=C1c1cccs1; 159.2
[CH2]S(=O)C1=CC1: [CH2-]S(=O)C1=CC1; 194.7